**Tautomers, computed (isolated molecules, 298.15 K, ±1.5 kJ/mol)**

| tautomer A | tautomer B | ΔH (A to B) (kJ/mol) | ΔG (A to B) (kJ/mol) |
| --- | --- | --- | --- |
| NCC(N)C=CO | NCC(N)CC=O | -27 | -29 |
| NCCC(N)C=CO | NCCC(N)CC=O | -23 | -24 |